Computed bond dissociation enthalpy by substituent (isolated molecules, 298.15 K, from a machine-learned potential, ±0.4 kcal/mol):

substituent,molecule,product,bond dissociation enthalpy (kcal/mol)
silyl,NC(=O)C(Br)C[SiH3],NC(=O)C(Br)[CH][SiH3] + [H],97.6
bromo,NC(=O)C(Br)CBr,NC(=O)C(Br)[CH]Br + [H],97.5
methyl,CCC(Br)C(N)=O,C[CH]C(Br)C(N)=O + [H],96.6
4-(trifluoromethyl)phenyl,NC(=O)C(Br)Cc1ccc(C(F)(F)F)cc1,NC(=O)C(Br)[CH]c1ccc(C(F)(F)F)cc1 + [H],88.8
benzyl,NC(=O)C(Br)CCc1ccccc1,NC(=O)C(Br)[CH]Cc1ccccc1 + [H],96.7
H,CC(Br)C(N)=O,[CH2]C(Br)C(N)=O + [H],100.5